# Computed reaction thermochemistry (gas phase, 298.15 K, ±0.9 kcal/mol)

{"reaction": "CC(=O)Nc1ccc(C2CC2)nc1 + chlorine, ClCl = O=C(CCl)Nc1ccc(C2CC2)nc1 + hydrogen chloride, Cl", "heat_of_reaction_kcal_per_mol": -28.1, "delta_g_kcal_per_mol": -26.8}
{"reaction": "CC(=O)Nc1ccc(C2CC2)nc1 + nitric acid, O[N+](=O)[O-] = CC(=O)Nc1ccc(C2CC2)nc1[N+](=O)[O-] + water, O", "heat_of_reaction_kcal_per_mol": -31.7, "delta_g_kcal_per_mol": -29.9}
{"reaction": "CS(=O)(=O)C(=O)C=CC(O)c1ccccc1 + nitric acid, O[N+](=O)[O-] = CS(=O)(=O)C(=O)C=CC(O)c1cccc([N+](=O)[O-])c1 + water, O", "heat_of_reaction_kcal_per_mol": -28.4, "delta_g_kcal_per_mol": -26.9}
{"reaction": "CS(=O)(=O)C(=O)C=CC(O)c1ccccc1 + water, O = CS(=O)(=O)C(=O)C(O)CC(O)c1ccccc1", "heat_of_reaction_kcal_per_mol": -10.0, "delta_g_kcal_per_mol": 2.0}
{"reaction": "FC(F)(F)c1ccc(PCCCl)cc1 + chlorine, ClCl = FC(F)(F)c1ccc(PCCCl)c(Cl)c1 + hydrogen chloride, Cl", "heat_of_reaction_kcal_per_mol": -29.4, "delta_g_kcal_per_mol": -28.0}
{"reaction": "FC(F)(F)c1ccc(PCCCl)cc1 + nitric acid, O[N+](=O)[O-] = O=[N+]([O-])c1cc(PCCCl)ccc1C(F)(F)F + water, O", "heat_of_reaction_kcal_per_mol": -21.8, "delta_g_kcal_per_mol": -19.5}